Conformers (calculated, isolated molecules, atoms numbered as in the SMILES, hydrogens last, ±0.1 kcal/mol)

**CS[C@H]1CO[C@]2(C(C)C)CCN[C@H]12**

conformer,shape,energy above the lowest (kcal/mol)
1,C1-S2-C3-C4 173°; O5-C6-C7-C8 -60°,0.00
2,C1-S2-C3-C4 71°; O5-C6-C7-C8 175°,0.14
3,C1-S2-C3-C4 68°; O5-C6-C7-C8 57°,0.46
4,C1-S2-C3-C4 178°; O5-C6-C7-C8 57°,0.69
5,C1-S2-C3-C4 -59°; O5-C6-C7-C8 -59°,0.81

**CS[C@H]1CO[C@@]2(C(C)C)CCN[C@@H]12**

conformer,shape,energy above the lowest (kcal/mol)
1,C1-S2-C3-C4 176°; O5-C6-C7-C8 -62°,0.00
2,C1-S2-C3-C4 177°; O5-C6-C7-C8 54°,0.79
3,C1-S2-C3-C4 175°; O5-C6-C7-C8 174°,1.04
4,C1-S2-C3-C4 -176°; O5-C6-C7-C8 178°,1.29
5,C1-S2-C3-C4 66°; O5-C6-C7-C8 -61°,1.54

**CS[C@H]1CO[C@@H]2C[C@@]21Cc1cn(C(C)C)nn1**

conformer,shape,energy above the lowest (kcal/mol)
1,C1-S2-C3-C4 -57°; C7-C8-C9-C10 -83°; C8-C9-C10-C11 -90°; C11-N12-C13-C14 -61°,0.00
2,C1-S2-C3-C4 -57°; C7-C8-C9-C10 -83°; C8-C9-C10-C11 -95°; C11-N12-C13-C14 56°,0.06
3,C1-S2-C3-C4 -57°; C7-C8-C9-C10 -81°; C8-C9-C10-C11 -90°; C11-N12-C13-C14 -110°,0.20
4,C1-S2-C3-C4 -58°; C7-C8-C9-C10 38°; C8-C9-C10-C11 -110°; C11-N12-C13-C14 -125°,1.11
5,C1-S2-C3-C4 -50°; C7-C8-C9-C10 123°; C8-C9-C10-C11 113°; C11-N12-C13-C14 -68°,1.12

**CS[C@H]1COC[C@H](Br)[C@@H]1O**

conformer,shape,energy above the lowest (kcal/mol)
1,C1-S2-C3-C4 158°; C7-C9-O10-H21 55°; S2 on C3 axial; Br8 on C7 equatorial; O10 on C9 axial,0.00
2,C1-S2-C3-C4 69°; C7-C9-O10-H21 55°; S2 on C3 axial; Br8 on C7 equatorial; O10 on C9 axial,1.08
3,C1-S2-C3-C4 -34°; C7-C9-O10-H21 57°; S2 on C3 axial; Br8 on C7 equatorial; O10 on C9 axial,1.74